Isomers, computed (gas phase, 298.15 K)

C3H7NOS (±0.3 kcal/mol):

isomer: ΔH relative to the lowest isomer listed (kcal/mol)
- CSC(=O)CN: 0.0
- NC(=S)CCO: 0.3
- N/C=C(\O)CS: 11.9
- OC/C=N/CS: 20.4
- C[S@@](=O)/C=C\N: 26.8
- CS[C@@H](C)N=O: 52.8
- SN1CCCO1: 54.7
- CSCCN=O: 57.3

C10H8FNO4 (±0.7 kcal/mol):

- O=C(F)CCC(=O)c1ccc([N+](=O)[O-])cc1: 0.0
- O=C(CCC(=O)[N+](=O)[O-])c1ccc(F)cc1: 15.3

C8H15NO2 (±0.2 kcal/mol):

- CCC(=O)O/N=C/C(C)(C)C: 0.0
- CCC(=O)O/N=C\C(C)(C)C: 2.5

C10H18O2SSi (±0.2 kcal/mol):

- C=C[C@@H](CC(=O)O)S/C=C/[Si](C)(C)C: 0.0
- C=C[C@@H](CC(=O)O)S/C=C\[Si](C)(C)C: 1.2

C10H21NOS (±0.2 kcal/mol):

- CO[C@@H]1CCC[C@@H](SC)C[C@H]1CN: 0.0
- CO[C@@H]1CCC[C@@H](SC)C[C@@H]1CN: 0.7
- CO[C@@H]1CCC[C@H](SC)C[C@H]1CN: 0.7
- CO[C@@H]1CCC[C@H](SC)C[C@@H]1CN: 1.4

C9H9FO3S (±0.6 kcal/mol):

- O=C(OCS)OCc1ccc(F)cc1: 0.0
- CS(=O)(=O)CC(=O)c1cccc(F)c1: 11.5
- CS(=O)(=O)[C@@H]1O[C@H]1c1ccc(F)cc1: 39.4

C10H10N2S (±0.2 kcal/mol):

- C=C[C@@H](N/C=C\C#N)c1cccs1: 0.0
- C=C[C@@H](N/C=C/C#N)c1cccs1: 1.2

C13H19NO (±0.2 kcal/mol):

- CO[C@H]1CC[C@H](c2ccc(N)cc2)CC1: 0.0
- CO[C@H]1CC[C@@H](c2ccc(N)cc2)CC1: 0.0